Bond lengths and angles, computed (gas phase, atoms numbered as in the SMILES, hydrogens last)

**NC(=O)n1nnnc1[C@H](O)c1cc2ccc(C(F)(F)F)cc2nn1**

| bond | length (Å) |
| --- | --- |
| N1-C2 | 1.335 |
| C2=O3 | 1.213 |
| C2-N4 | 1.421 |
| N4:N5 | 1.357 |
| N5:N6 | 1.279 |
| N6:N7 | 1.366 |
| N7:C8 | 1.308 |
| C8-C9 | 1.499 |
| C9-O10 | 1.407 |
| C9-C11 | 1.517 |
| C11:C12 | 1.374 |
| C12:C13 | 1.399 |
| C13:C14 | 1.421 |
| C14:C15 | 1.364 |
| C15:C16 | 1.422 |
| C16-C17 | 1.500 |
| C17-F18 | 1.339 |
| C17-F19 | 1.331 |
| C17-F20 | 1.340 |
| C16:C21 | 1.364 |
| C21:C22 | 1.419 |
| C22:N23 | 1.359 |
| N23:N24 | 1.302 |
| C8:N4 | 1.354 |
| N24:C11 | 1.355 |
| C22:C13 | 1.413 |

| angle | value (degrees) |
| --- | --- |
| N1-C2-O3 | 126.6 |
| N1-C2-N4 | 113.0 |
| O3-C2-N4 | 120.4 |
| C2-N4-N5 | 121.9 |
| C2-N4-C8 | 130.0 |
| N5-N4-C8 | 108.0 |
| N4-N5-N6 | 106.6 |
| N5-N6-N7 | 111.0 |
| N6-N7-C8 | 106.3 |
| N7-C8-C9 | 124.5 |
| N7-C8-N4 | 108.1 |
| C9-C8-N4 | 127.4 |
| C8-C9-O10 | 113.1 |
| C8-C9-C11 | 111.5 |

**NC(=O)n1nnnc1CO/C=N/O**

| bond | length (Å) |
| --- | --- |
| N1-C2 | 1.341 |
| C2=O3 | 1.203 |
| C2-N4 | 1.436 |
| N4:N5 | 1.353 |
| N5:N6 | 1.282 |
| N6:N7 | 1.363 |
| N7:C8 | 1.310 |
| C8-C9 | 1.484 |
| C9-O10 | 1.426 |
| O10-C11 | 1.340 |
| C11=N12 | 1.270 |
| N12-O13 | 1.409 |
| C8:N4 | 1.353 |

| angle | value (degrees) |
| --- | --- |
| N1-C2-O3 | 127.7 |
| N1-C2-N4 | 112.1 |
| O3-C2-N4 | 120.3 |
| C2-N4-N5 | 122.1 |
| C2-N4-C8 | 129.9 |
| N5-N4-C8 | 107.9 |
| N4-N5-N6 | 106.7 |
| N5-N6-N7 | 110.9 |
| N6-N7-C8 | 106.3 |
| N7-C8-C9 | 125.4 |
| N7-C8-N4 | 108.2 |
| C9-C8-N4 | 126.4 |
| C8-C9-O10 | 106.5 |
| C9-O10-C11 | 114.6 |

**NC(=O)n1nnnc1NO**

| bond | length (Å) |
| --- | --- |
| N1-C2 | 1.338 |
| C2=O3 | 1.210 |
| C2-N4 | 1.425 |
| N4:N5 | 1.368 |
| N5:N6 | 1.276 |
| N6:N7 | 1.364 |
| N7:C8 | 1.311 |
| C8-N9 | 1.374 |
| N9-O10 | 1.420 |
| C8:N4 | 1.357 |

| angle | value (degrees) |
| --- | --- |
| N1-C2-O3 | 126.4 |
| N1-C2-N4 | 112.3 |
| O3-C2-N4 | 121.3 |
| C2-N4-N5 | 121.3 |
| C2-N4-C8 | 131.2 |
| N5-N4-C8 | 107.0 |
| N4-N5-N6 | 106.7 |
| N5-N6-N7 | 111.6 |
| N6-N7-C8 | 105.8 |
| N7-C8-N9 | 126.1 |
| N7-C8-N4 | 108.9 |
| N9-C8-N4 | 124.8 |
| C8-N9-O10 | 112.4 |

**NC(=O)n1nnnc1OC(F)(F)F**

| bond | length (Å) |
| --- | --- |
| N1-C2 | 1.342 |
| C2=O3 | 1.199 |
| C2-N4 | 1.442 |
| N4:N5 | 1.361 |
| N5:N6 | 1.278 |
| N6:N7 | 1.366 |
| N7:C8 | 1.302 |
| C8-O9 | 1.335 |
| O9-C10 | 1.381 |
| C10-F11 | 1.314 |
| C10-F12 | 1.318 |
| C10-F13 | 1.318 |
| C8:N4 | 1.349 |

| angle | value (degrees) |
| --- | --- |
| N1-C2-O3 | 128.1 |
| N1-C2-N4 | 111.3 |
| O3-C2-N4 | 120.5 |
| C2-N4-N5 | 122.5 |
| C2-N4-C8 | 131.1 |
| N5-N4-C8 | 106.4 |
| N4-N5-N6 | 107.0 |
| N5-N6-N7 | 111.5 |
| N6-N7-C8 | 104.9 |
| N7-C8-O9 | 128.9 |
| N7-C8-N4 | 110.3 |
| O9-C8-N4 | 120.8 |
| C8-O9-C10 | 117.6 |
| O9-C10-F11 | 105.7 |

**N[C@H](B(O)O)[C@H]1CCCc2c[nH]cc2O[C@H]1[N+](=O)[O-]**

| bond | length (Å) |
| --- | --- |
| N1-C2 | 1.469 |
| C2-B3 | 1.596 |
| B3-O4 | 1.366 |
| B3-O5 | 1.355 |
| C2-C6 | 1.549 |
| C6-C7 | 1.531 |
| C7-C8 | 1.526 |
| C8-C9 | 1.534 |
| C9-C10 | 1.502 |
| C10:C11 | 1.379 |
| C11:N12 | 1.363 |
| N12:C13 | 1.368 |
| C13:C14 | 1.371 |
| C14-O15 | 1.381 |
| O15-C16 | 1.392 |
| C16-N17 | 1.515 |
| N17=O18 | 1.222 |
| N17-O19 | 1.214 |
| C16-C6 | 1.535 |
| C14:C10 | 1.428 |

| angle | value (degrees) |
| --- | --- |
| N1-C2-B3 | 110.2 |
| N1-C2-C6 | 106.8 |
| B3-C2-C6 | 116.5 |
| C2-B3-O4 | 116.0 |
| C2-B3-O5 | 125.9 |
| O4-B3-O5 | 118.0 |
| C2-C6-C7 | 109.9 |
| C2-C6-C16 | 114.8 |
| C7-C6-C16 | 110.6 |
| C6-C7-C8 | 117.3 |
| C7-C8-C9 | 116.5 |
| C8-C9-C10 | 115.5 |
| C9-C10-C11 | 124.6 |
| C9-C10-C14 | 130.5 |